Distorted molecules, calculated positions (Å), displacements from the relaxed shape (Å), forces (meV/Å, ±9) and work on the way back, half of force times distance (meV). Atoms in the order of the SMILES, hydrogens last

**CC(=O)CCN(C)/C=C/[C@H]1CO1**

atom x y z dx dy dz Fx Fy Fz work
C1 0.986 -3.401 0.088 -0.046 0.125 0.085 885 -2540 -5766 424
C2 0.166 -2.484 0.855 -0.089 0.082 -0.007 3403 -3487 3135 305
O3 0.372 -2.537 2.060 0.008 0.017 -0.009 -864 849 332 -2
C4 -0.688 -1.628 0.189 -0.007 -0.007 0.054 -5246 2616 -309 -1
C5 -1.124 -0.481 1.096 -0.012 -0.024 0.087 -1883 1760 -801 45
N6 -0.033 0.434 1.257 -0.027 -0.014 0.006 -946 -4475 6800 -64
C7 0.233 0.705 2.697 -0.052 -0.050 0.058 578 1325 1443 6
C8 0.287 1.219 0.351 0.035 -0.201 0.035 3837 10364 -3664 1039
C9 -0.312 1.626 -0.810 -0.023 0.076 0.100 -2084 -5839 -264 211
C10 0.213 2.478 -1.796 0.066 -0.141 0.018 1442 4605 -2233 297
C11 -0.084 2.751 -3.291 -0.043 0.205 -0.027 -5518 -11994 6711 1201
O12 -0.891 3.339 -2.633 -0.001 -0.038 -0.161 -6355 7365 6686 675
H13 0.438 -4.010 -0.816 0.063 0.001 -0.096 663 1601 2112 80
H14 1.587 -4.171 0.517 0.060 0.096 -0.105 -291 -376 1542 108
H15 1.802 -2.947 -0.533 0.025 0.019 0.032 -887 645 423 -2
H16 -0.192 -1.181 -0.624 -0.001 0.083 0.149 374 166 -1445 101
H17 -1.671 -2.114 -0.122 -0.125 0.093 0.069 1499 107 -103 92
H18 -2.013 0.188 0.673 -0.064 0.110 0.124 1428 -1715 514 108
H19 -1.396 -0.773 2.104 0.052 0.070 0.135 -183 -520 -252 40
H20 1.230 1.251 2.804 0.027 -0.085 0.112 -1637 -21 -381 43
H21 0.468 -0.190 3.327 0.039 -0.016 0.142 -760 168 -1134 97
H22 -0.682 1.284 3.272 -0.165 -0.045 0.158 2238 -1136 -1716 295
H23 1.051 2.168 0.644 0.034 0.042 0.021 -1393 -2934 -153 87
H24 -0.962 0.691 -1.136 0.103 -0.197 0.135 608 2389 -263 222
H25 0.927 3.344 -1.523 -0.036 0.106 -0.073 -1073 -1790 285 86
H26 -0.478 1.859 -3.699 0.045 0.189 -0.016 -1082 -2109 -852 217
H27 0.554 2.834 -3.842 -0.081 -0.240 0.083 13246 4978 -10647 1576

Sum of the work: 7284 meV. Energy above the relaxed shape: 7306 meV

**CC#CCC[C@H](Br)C(C)=O**

atom x y z dx dy dz Fx Fy Fz work
C1 -2.904 -1.865 -0.922 0.007 0.064 -0.032 182 -2222 2211 106
C2 -1.581 -1.291 -1.087 0.023 0.040 0.065 1679 896 -1443 10
C3 -0.476 -0.866 -1.436 0.044 -0.013 -0.051 -3174 -645 1020 92
C4 0.774 -0.192 -1.652 -0.011 0.046 -0.019 1715 -2144 -120 58
C5 0.871 1.189 -1.077 0.009 -0.019 0.047 -1131 2422 -3888 119
C6 0.511 1.306 0.312 -0.017 0.008 -0.035 336 -282 3022 57
Br7 0.537 3.182 0.935 0.020 0.011 0.015 -72 -258 -197 4
C8 1.449 0.587 1.285 -0.083 -0.014 0.028 5408 59 -3106 268
C9 0.999 0.272 2.624 -0.055 0.021 -0.015 1580 -1229 2353 74
O10 2.649 0.327 0.878 0.009 0.000 0.022 -4285 682 1521 3
H11 -2.822 -2.994 -0.862 0.012 0.019 -0.025 124 1112 137 -10
H12 -3.369 -1.564 0.037 -0.049 0.006 -0.015 353 -57 -405 6
H13 -3.657 -1.752 -1.649 -0.042 -0.074 0.033 -401 883 -1356 47
H14 1.531 -0.859 -1.120 -0.035 -0.027 0.040 -478 916 -832 21
H15 1.011 -0.239 -2.748 0.022 0.003 -0.044 -22 348 987 21
H16 1.875 1.567 -1.293 0.005 -0.023 -0.008 -129 -2 363 2
H17 0.137 1.896 -1.714 -0.027 0.065 -0.035 1483 -1446 1393 91
H18 -0.448 0.926 0.602 0.031 -0.018 0.049 -913 150 -475 27
H19 0.316 -0.577 2.561 -0.035 0.002 0.003 -90 8 147 -2
H20 1.919 -0.038 3.303 0.023 0.010 0.048 -1958 665 -1496 55
H21 0.485 1.113 3.066 -0.043 0.023 -0.025 -208 145 163 -4

Sum of the work: 1044 meV. Energy above the relaxed shape: 1087 meV